**Bond dissociation enthalpies (calculated, gas phase, 298.15 K, some bonds left out, from a machine-learned potential, ±0.5 kcal/mol)**

CC(=O)COS(=O)(=O)O

bond: radicals formed, bond dissociation enthalpy (kcal/mol)
- O-H: CC(=O)COS([O])(=O)=O + [H], 115.2
- C-H: [CH2]C(=O)COS(=O)(=O)O + [H], 96.7
- O-S: CC(=O)CO[S](=O)=O + [OH], 96.3
- C-H: CC(=O)[CH]OS(=O)(=O)O + [H], 90.5
- C-C: [CH3] + O=[C]COS(=O)(=O)O, 89.4
- C-C: C[C]=O + [CH2]OS(=O)(=O)O, 87.4
- O-S: CC(=O)C[O] + O=[S](=O)O, 87.1
- C-O: [CH2]C(C)=O + [O]S(=O)(=O)O, 86.4

CC(C)COS(=O)(=O)O

- O-H: CC(C)COS([O])(=O)=O + [H], 108.8
- C-H: [CH2]C(C)COS(=O)(=O)O + [H], 102.4
- C-H: CC(C)[CH]OS(=O)(=O)O + [H], 100.3
- C-H: C[C](C)COS(=O)(=O)O + [H], 97.1
- O-S: CC(C)CO[S](=O)=O + [OH], 93.2
- C-O: [CH2]C(C)C + [O]S(=O)(=O)O, 91.8
- C-C: C[CH]C + [CH2]OS(=O)(=O)O, 91.4
- C-C: [CH3] + C[CH]COS(=O)(=O)O, 89.4
- O-S: CC(C)C[O] + O=[S](=O)O, 85.2

CCCOS(=O)(=O)O

- O-H: CCCOS([O])(=O)=O + [H], 108.7
- C-H: [CH2]CCOS(=O)(=O)O + [H], 102.1
- C-H: CC[CH]OS(=O)(=O)O + [H], 100.1
- C-H: C[CH]COS(=O)(=O)O + [H], 99.6
- O-S: CCCO[S](=O)=O + [OH], 93.3
- C-C: [CH2]C + [CH2]OS(=O)(=O)O, 92.2
- C-O: [CH2]CC + [O]S(=O)(=O)O, 91.4
- C-C: [CH3] + [CH2]COS(=O)(=O)O, 91.3
- O-S: CCC[O] + O=[S](=O)O, 85.3

CN(C)COS(=O)(=O)O

- O-H: CN(C)COS([O])(=O)=O + [H], 100.3
- C-H: CN(C)[CH]OS(=O)(=O)O + [H], 98.3
- C-H: [CH2]N(C)COS(=O)(=O)O + [H], 96.7
- O-S: CN(C)CO[S](=O)=O + [OH], 95.5
- C-O: [CH2]N(C)C + [O]S(=O)(=O)O, 90.3
- C-N: C[N]C + [CH2]OS(=O)(=O)O, 89.8
- O-S: CN(C)C[O] + O=[S](=O)O, 88.2
- C-N: [CH3] + C[N]COS(=O)(=O)O, 81.4

COCCOS(=O)(=O)O

- O-H: COCCOS([O])(=O)=O + [H], 114.4
- C-H: COC[CH]OS(=O)(=O)O + [H], 100.7
- C-H: [CH2]OCCOS(=O)(=O)O + [H], 99.2
- O-S: COCCO[S](=O)=O + [OH], 96.9
- C-H: CO[CH]COS(=O)(=O)O + [H], 96.9
- C-O: [CH2]COC + [O]S(=O)(=O)O, 95.4
- C-C: [CH2]OC + [CH2]OS(=O)(=O)O, 93.3
- C-O: C[O] + [CH2]COS(=O)(=O)O, 90.8
- O-S: COCC[O] + O=[S](=O)O, 89.4
- C-O: [CH3] + [O]CCOS(=O)(=O)O, 87.6

CS(=O)COS(=O)(=O)O

- C-H: [CH2]S(=O)COS(=O)(=O)O + [H], 103.5
- C-H: CS(=O)[CH]OS(=O)(=O)O + [H], 100.3
- O-S: CS(=O)CO[S](=O)=O + [OH], 99.9
- C-O: [CH2]S(C)=O + [O]S(=O)(=O)O, 94.7
- C-S: [CH3] + O=[S]COS(=O)(=O)O, 61.3
- C-S: C[S]=O + [CH2]OS(=O)(=O)O, 60.7

N#CCCOS(=O)(=O)O

- C-C: [C]#N + [CH2]COS(=O)(=O)O, 120.5
- O-H: N#CCCOS([O])(=O)=O + [H], 111.1
- C-H: N#CC[CH]OS(=O)(=O)O + [H], 100.9
- C-H: N#C[CH]COS(=O)(=O)O + [H], 94.6
- O-S: N#CCCO[S](=O)=O + [OH], 94.6
- C-O: [CH2]CC#N + [O]S(=O)(=O)O, 90.4
- O-S: N#CCC[O] + O=[S](=O)O, 84.6
- C-C: [CH2]C#N + [CH2]OS(=O)(=O)O, 84.4

N#CCOS(=O)(=O)O

- C-C: [C]#N + [CH2]OS(=O)(=O)O, 114.7
- O-H: N#CCOS([O])(=O)=O + [H], 111.0
- O-S: N#CCO[S](=O)=O + [OH], 93.9
- C-H: N#C[CH]OS(=O)(=O)O + [H], 93.2
- O-S: N#CC[O] + O=[S](=O)O, 82.9
- C-O: [CH2]C#N + [O]S(=O)(=O)O, 75.6